**Bond lengths and angles, calculated (gas phase, atoms numbered as in the SMILES, hydrogens last)**

**C#Cc1cnoc1N[C@H]1CC[C@]23NCSC[C@H]2CSC[C@@H]13**

| bond | length (Å) |
| --- | --- |
| C1#C2 | 1.209 |
| C2-C3 | 1.412 |
| C3:C4 | 1.420 |
| C4:N5 | 1.304 |
| N5:O6 | 1.422 |
| O6:C7 | 1.334 |
| C7-N8 | 1.352 |
| N8-C9 | 1.461 |
| C9-C10 | 1.545 |
| C10-C11 | 1.539 |
| C11-C12 | 1.533 |
| C12-N13 | 1.478 |
| N13-C14 | 1.447 |
| C14-S15 | 1.822 |
| S15-C16 | 1.813 |
| C16-C17 | 1.531 |
| C17-C18 | 1.530 |
| C18-S19 | 1.808 |
| S19-C20 | 1.811 |
| C20-C21 | 1.516 |
| C7:C3 | 1.377 |
| C21-C9 | 1.543 |
| C17-C12 | 1.536 |
| C21-C12 | 1.537 |

| angle | value (degrees) |
| --- | --- |
| C1-C2-C3 | 177.8 |
| C2-C3-C4 | 130.9 |
| C2-C3-C7 | 126.3 |
| C4-C3-C7 | 102.8 |
| C3-C4-N5 | 113.2 |
| C4-N5-O6 | 104.8 |
| N5-O6-C7 | 108.9 |
| O6-C7-N8 | 118.7 |
| O6-C7-C3 | 110.4 |
| N8-C7-C3 | 130.9 |
| C7-N8-C9 | 120.7 |
| N8-C9-C10 | 110.0 |
| N8-C9-C21 | 114.0 |
| C10-C9-C21 | 103.6 |

**C#Cc1cnoc1N[C@H]1CC[C@]23NCSC[C@@H]2CSC[C@@H]13**

| bond | length (Å) |
| --- | --- |
| C1#C2 | 1.209 |
| C2-C3 | 1.412 |
| C3:C4 | 1.420 |
| C4:N5 | 1.304 |
| N5:O6 | 1.420 |
| O6:C7 | 1.335 |
| C7-N8 | 1.354 |
| N8-C9 | 1.462 |
| C9-C10 | 1.552 |
| C10-C11 | 1.548 |
| C11-C12 | 1.534 |
| C12-N13 | 1.482 |
| N13-C14 | 1.450 |
| C14-S15 | 1.836 |
| S15-C16 | 1.819 |
| C16-C17 | 1.521 |
| C17-C18 | 1.521 |
| C18-S19 | 1.830 |
| S19-C20 | 1.836 |
| C20-C21 | 1.513 |
| C7:C3 | 1.376 |
| C21-C9 | 1.533 |
| C17-C12 | 1.535 |
| C21-C12 | 1.535 |

| angle | value (degrees) |
| --- | --- |
| C1-C2-C3 | 177.8 |
| C2-C3-C4 | 130.8 |
| C2-C3-C7 | 126.3 |
| C4-C3-C7 | 102.8 |
| C3-C4-N5 | 113.1 |
| C4-N5-O6 | 104.8 |
| N5-O6-C7 | 108.9 |
| O6-C7-N8 | 118.6 |
| O6-C7-C3 | 110.3 |
| N8-C7-C3 | 131.0 |
| C7-N8-C9 | 119.2 |
| N8-C9-C10 | 110.7 |
| N8-C9-C21 | 114.8 |
| C10-C9-C21 | 101.5 |